## Bond dissociation enthalpies, calculated (isolated molecules, 298.15 K, some bonds left out, ±0.5 kcal/mol)

### C=COCC

| bond | radicals formed | bond dissociation enthalpy (kcal/mol) |
| --- | --- | --- |
| C-O | [CH]=C + CC[O] | 101.3 |
| C-O | C=C[O] + [CH2]C | 66.2 |
| C-C | [CH2]OC=C + [CH3] | 89.5 |
| C-H | [CH]=COCC + [H] | 114.2 |
| C-H | C=[C]OCC + [H] | 109.7 |
| C-H | C=CO[CH]C + [H] | 96.9 |
| C-H | [CH2]COC=C + [H] | 102.7 |

### COC(=O)C(O)C(=O)OC

| bond | radicals formed | bond dissociation enthalpy (kcal/mol) |
| --- | --- | --- |
| C-O | [CH3] + COC(=O)C(O)C([O])=O | 88.8 |
| C-O | C[O] + COC(=O)C(O)[C]=O | 99.5 |
| C-C | CO[C]=O + COC(=O)[CH]O | 74.1 |
| C-O | COC(=O)[CH]C(=O)OC + [OH] | 89.4 |
| C-H | [CH2]OC(=O)C(O)C(=O)OC + [H] | 99.8 |
| C-H | COC(=O)[C](O)C(=O)OC + [H] | 82.0 |
| O-H | COC(=O)C([O])C(=O)OC + [H] | 111.1 |

### O=P(O)(O)Oc1cccc(O)c1

| bond | radicals formed | bond dissociation enthalpy (kcal/mol) |
| --- | --- | --- |
| O-P | O=[P](O)Oc1cccc(O)c1 + [OH] | 124.0 |
| O-P | O=[P](O)O + [O]c1cccc(O)c1 | 90.9 |
| C-O | [O]P(=O)(O)O + Oc1c[c]ccc1 | 106.8 |
| C-O | O=P(O)(O)Oc1c[c]ccc1 + [OH] | 111.9 |
| O-H | [O]P(=O)(O)Oc1cccc(O)c1 + [H] | 116.6 |
| C-H | O=P(O)(O)Oc1[c]ccc(O)c1 + [H] | 116.1 |
| C-H | O=P(O)(O)Oc1c[c]cc(O)c1 + [H] | 113.0 |
| C-H | O=P(O)(O)Oc1cc[c]c(O)c1 + [H] | 114.5 |
| O-H | [O]c1cccc(OP(=O)(O)O)c1 + [H] | 88.7 |
| C-H | O=P(O)(O)Oc1[c]c(O)ccc1 + [H] | 115.8 |

### C=CC(OC(C)=N)B(O)O

| bond | radicals formed | bond dissociation enthalpy (kcal/mol) |
| --- | --- | --- |
| C-C | [CH]=C + CC(=N)O[CH]B(O)O | 91.1 |
| C-O | C=C[CH]B(O)O + CC(=N)[O] | 61.3 |
| C-O | C=CC([O])B(O)O + C[C]=N | 93.9 |
| C-C | C=CC(O[C]=N)B(O)O + [CH3] | 95.1 |
| C-B | C=C[CH]OC(C)=N + O[B]O | 86.1 |
| C-H | [CH]=CC(OC(C)=N)B(O)O + [H] | 111.6 |
| C-H | C=[C]C(OC(C)=N)B(O)O + [H] | 108.7 |
| C-H | C=C[C](OC(C)=N)B(O)O + [H] | 80.9 |
| C-H | [CH2]C(=N)OC(C=C)B(O)O + [H] | 96.6 |
| N-H | C=CC(OC(C)=[N])B(O)O + [H] | 99.2 |
| O-H | C=CC(OC(C)=N)B([O])O + [H] | 115.1 |